# Calculated bonds broken and formed (isolated molecules, 298.15 K, bond dissociation enthalpies in kcal/mol, ±0.4 kcal/mol)

CN=CC(=O)O + O (water) → CO (methanol) + N=CC(=O)O; broken C-N in CN=CC(=O)O 78.9, O-H in O (water) 118.6; formed C-O in CO (methanol) 91.8, N-H in N=CC(=O)O 93.4; ΔH 197.5 - 185.2 = 12.3 kcal/mol